**Enthalpies of homolysis (calculated, isolated molecules, 298.15 K, machine-learned potential, ±0.02 eV)**

**C=CC=CC(=O)OC(F)(F)F**

bond: radicals formed; enthalpy of homolysis (eV)
- C-H: C=[C]C=CC(=O)OC(F)(F)F + hydrogen atom ([H]); 4.274
- C-O: C=CC=CC([O])=O + F[C](F)F; 4.303
- C-O: C=CC=C[C]=O + [O]C(F)(F)F; 4.469
- C-H: C=C[C]=CC(=O)OC(F)(F)F + hydrogen atom ([H]); 4.499
- C-C: [CH]=CC=C + O=[C]OC(F)(F)F; 4.666
- C-H: [CH]=CC=CC(=O)OC(F)(F)F + hydrogen atom ([H]); 4.870
- C-H: C=CC=[C]C(=O)OC(F)(F)F + hydrogen atom ([H]); 4.954
- C-C: vinyl radical ([CH]=C) + [CH]=CC(=O)OC(F)(F)F; 5.149
- C-F: C=CC=CC(=O)O[C](F)F + fluorine atom ([F]); 5.510

**CSc1cc(C(=O)O)no1**

- C-S: methyl radical ([CH3]) + O=C(O)c1cc([S])on1; 2.931
- C-S: C[S] + O=C(O)c1c[c]on1; 4.070
- C-H: [CH2]Sc1cc(C(=O)O)no1 + hydrogen atom ([H]); 4.186
- C-C: CSc1c[c]no1 + O=[C]O; 4.633
- C-O: CSc1cc([C]=O)no1 + hydroxyl radical ([OH]); 4.770
- O-H: CSc1cc(C([O])=O)no1 + hydrogen atom ([H]); 4.847
- C-H: CSc1[c]c(C(=O)O)no1 + hydrogen atom ([H]); 5.352

**CC(C)(C)CCCCC1CC1**

- C-C: tert-butyl radical (C[C](C)C) + [CH2]CCCC1CC1; 3.719
- C-C: [CH2]CCC(C)(C)C + [CH2]C1CC1; 3.743
- C-C: methyl radical ([CH3]) + C[C](C)CCCCC1CC1; 3.766
- C-C: [CH2]CC(C)(C)C + [CH2]CC1CC1; 3.828
- C-C: [CH2]C(C)(C)C + [CH2]CCC1CC1; 3.845
- C-H: CC(C)(C)CCC[CH]C1CC1 + hydrogen atom ([H]); 4.210
- C-C: [CH2]CCCC(C)(C)C + [CH]1CC1; 4.260
- C-H: CC(C)(C)C[CH]CCC1CC1 + hydrogen atom ([H]); 4.280
- C-H: CC(C)(C)CC[CH]CC1CC1 + hydrogen atom ([H]); 4.295
- C-H: CC(C)(C)[CH]CCCC1CC1 + hydrogen atom ([H]); 4.299
- C-H: [CH2]C(C)(C)CCCCC1CC1 + hydrogen atom ([H]); 4.424
- C-H: CC(C)(C)CCCC[C]1CC1 + hydrogen atom ([H]); 4.597
- C-H: CC(C)(C)CCCCC1[CH]C1 + hydrogen atom ([H]); 4.712

**vinylcyclohexane (C=CC1CCCCC1)**

- C-H: C=C[C]1CCCCC1 + hydrogen atom ([H]); 3.630
- C-H: C=CC1C[CH]CCC1 + hydrogen atom ([H]); 4.290
- C-H: C=CC1CC[CH]CC1 + hydrogen atom ([H]); 4.296
- C-H: C=CC1[CH]CCCC1 + hydrogen atom ([H]); 4.310
- C-C: vinyl radical ([CH]=C) + [CH]1CCCCC1; 4.332
- C-H: C=[C]C1CCCCC1 + hydrogen atom ([H]); 4.673
- C-H: [CH]=CC1CCCCC1 + hydrogen atom ([H]); 4.813

**Cc1ccc(C(N)=O)nc1**

- C-H: [CH2]c1ccc(C(N)=O)nc1 + hydrogen atom ([H]); 3.880
- C-C: Cc1cc[c]nc1 + N[C]=O; 4.353
- C-N: Cc1ccc([C]=O)nc1 + amino radical ([NH2]); 4.542
- C-C: methyl radical ([CH3]) + NC(=O)c1cc[c]cn1; 4.542
- C-H: Cc1[c]nc(C(N)=O)cc1 + hydrogen atom ([H]); 4.674
- C-H: Cc1[c]cc(C(N)=O)nc1 + hydrogen atom ([H]); 4.856
- C-H: Cc1c[c]c(C(N)=O)nc1 + hydrogen atom ([H]); 4.997
- N-H: Cc1ccc(C([NH])=O)nc1 + hydrogen atom ([H]); 5.031

**c1cc(C2CO2)ncn1**

- C-H: c1cc([C]2CO2)ncn1 + hydrogen atom ([H]); 4.239
- C-H: [CH]1OC1c1ccncn1 + hydrogen atom ([H]); 4.518
- C-C: [c]1ccncn1 + [CH]1CO1; 4.588
- C-H: [c]1cc(C2CO2)ncn1 + hydrogen atom ([H]); 4.643
- C-H: [c]1nccc(C2CO2)n1 + hydrogen atom ([H]); 4.723
- C-H: [c]1cncnc1C1CO1 + hydrogen atom ([H]); 4.996